# Geometry and vibrations, computed (gas phase, Å, at the energy minimum)

## O=C(Nc1ccccc1)[C@H]1CC[C@@H]2Oc3cnncc3[C@@H]2C1, C17H17N3O2

39
O=C(Nc1ccccc1)[C@H]1CC[C@@H]2Oc3cnncc3[C@@H]2C1 C17H17N3O2
C -2.295 -1.809 1.723
H -2.358 1.071 1.489
C -3.402 -1.274 2.347
H 2.414 0.796 -3.283
C -1.156 -1.263 -0.551
H -0.193 0.167 0.751
C -3.423 -0.348 0.310
N -2.668 -2.158 4.415
C 4.488 1.358 -3.111
H 4.639 1.379 -4.181
N -1.587 -2.668 3.834
H -1.383 -1.312 -1.617
H -1.945 1.118 -1.546
C 5.333 1.625 -0.882
H -0.434 -2.056 -0.348
H -3.494 1.791 0.360
H -0.509 -2.968 2.119
C -0.541 0.109 -0.286
C 5.542 1.658 -2.257
H -1.161 2.183 -0.390
C -2.427 -1.524 0.249
H 6.141 1.853 -0.202
C 3.027 1.000 -1.239
O -4.217 -0.589 1.514
C -2.746 1.005 0.469
C 4.085 1.298 -0.376
C 0.617 0.329 -1.243
C -1.598 1.191 -0.513
H -4.117 -0.351 -0.527
H 6.513 1.912 -2.655
H -2.937 -2.383 -0.197
H 3.926 1.271 0.695
N 1.790 0.688 -0.643
O 0.471 0.209 -2.446
C 3.229 1.029 -2.619
C -1.405 -2.509 2.515
H 1.774 0.736 0.361
C -3.572 -1.473 3.708
H -4.420 -1.089 4.256

Frequencies (harmonic, cm-1): 11, 26, 32, 61, 80, 109, 127, 177, 197, 210, 227, 275, 280, 329, 347, 375, 411, 413, 425, 453, 511, 518, 547, 562, 567, 587, 596, 625, 670, 703, 718, 751, 768, 774, 782, 798, 815, 847, 854, 881, 889, 912, 913, 922, 948, 967, 972, 986, 995, 1007, 1016, 1036, 1041, 1052, 1065, 1099, 1103, 1110, 1129, 1156, 1173, 1176, 1186, 1200, 1208, 1225, 1262, 1266, 1280, 1291, 1306, 1325, 1329, 1334, 1350, 1354, 1360, 1367, 1378, 1390, 1404, 1421, 1475, 1492, 1495, 1507, 1509, 1534, 1568, 1610, 1633, 1646, 1654, 1748, 3019, 3022, 3036, 3042, 3044, 3089, 3093, 3097, 3118, 3164, 3182, 3188, 3197, 3208, 3211, 3257, 3635
Zero-point energy: 836 kJ/mol
Entropy at 298.15 K (vibrations below 60 cm^-1 counted as 60): 560.0 J/(mol K)
Rotational constants (GHz): 0.684, 0.123, 0.111

## O=C(Nc1ccccc1)C1CCCCC1, C13H17NO

32
O=C(Nc1ccccc1)C1CCCCC1 C13H17NO
C 1.443 2.238 2.564
O 1.386 -0.864 -0.485
C -0.342 -2.181 -4.109
H 1.334 1.791 4.676
H 0.567 2.893 2.601
H 2.299 0.659 3.742
C -1.546 -1.902 -4.743
C 0.392 -0.215 -0.217
H -2.859 0.197 -2.430
C -0.939 -0.756 -2.268
C -2.151 -0.473 -2.903
C 0.279 0.568 1.078
H -0.738 0.909 3.656
H 1.491 2.222 0.401
H 0.161 -0.397 4.406
H -0.640 1.165 1.074
C -2.452 -1.042 -4.131
C 1.381 1.254 3.728
H 0.909 -1.835 -2.388
C -0.025 -1.618 -2.876
C 0.216 -0.414 2.253
H 2.384 0.907 1.147
H 1.100 -1.054 2.202
H -3.393 -0.810 -4.608
N -0.712 -0.140 -1.024
H -1.777 -2.346 -5.700
C 1.476 1.508 1.227
H 2.320 2.880 2.656
C 0.183 0.322 3.587
H 0.370 -2.847 -4.575
H -0.657 -1.062 2.151
H -1.459 0.443 -0.692

Frequencies (harmonic, cm-1): 13, 33, 65, 71, 163, 182, 218, 232, 275, 298, 347, 370, 413, 440, 441, 512, 517, 545, 590, 625, 704, 746, 766, 768, 802, 807, 846, 853, 868, 909, 916, 921, 946, 969, 984, 1006, 1016, 1049, 1054, 1058, 1066, 1094, 1110, 1120, 1151, 1173, 1197, 1201, 1210, 1264, 1279, 1290, 1305, 1330, 1334, 1354, 1362, 1367, 1376, 1389, 1392, 1415, 1472, 1489, 1492, 1495, 1499, 1512, 1534, 1564, 1644, 1653, 1749, 3004, 3015, 3015, 3026, 3033, 3038, 3074, 3077, 3079, 3084, 3090, 3163, 3187, 3196, 3210, 3257, 3636
Zero-point energy: 732 kJ/mol
Entropy at 298.15 K (vibrations below 60 cm^-1 counted as 60): 479.4 J/(mol K)
Rotational constants (GHz): 1.994, 0.242, 0.236

## O=C(Nc1ccccc1)[C@H]1CCCC[C@H]2C[C@@H]3SCNC[C@H]3C[C@H]21, C20H28N2OS

52
O=C(Nc1ccccc1)[C@H]1CCCC[C@H]2C[C@@H]3SCNC[C@H]3C[C@H]21 C20H28N2OS
H -1.646 1.592 1.285
C -0.459 -3.093 4.914
H 2.430 -2.003 -1.322
S -0.518 -1.847 -4.242
C -1.132 3.687 -1.582
H -0.939 4.820 0.226
C -0.089 2.891 0.649
C -0.848 -2.166 3.961
C 0.790 -2.992 5.519
C -0.690 0.529 -0.303
H -1.292 -0.331 0.019
C 0.526 -1.110 -1.794
H -1.131 -3.896 5.181
C 1.902 -1.638 -2.204
C -1.116 3.780 -0.053
C 1.635 -1.951 5.157
H -2.105 3.534 0.342
H 1.915 -0.203 3.927
C -0.252 -0.564 -2.988
H 0.164 3.327 1.615
H 1.771 -1.463 -4.854
H 1.458 -3.525 -2.826
H -0.448 4.431 -1.994
H 1.159 -0.494 0.159
H 0.337 0.230 -3.460
H 1.097 -3.714 6.261
H 2.491 -0.807 -2.605
H -2.192 -0.822 -2.128
C 1.258 -1.010 4.204
H 2.607 -1.859 5.622
C 0.193 0.814 2.016
C 0.005 -1.119 3.599
N -0.466 -0.220 2.627
C -0.620 1.481 0.913
H 1.261 -3.133 -5.138
H -2.144 0.368 -3.424
C 1.241 -2.314 -4.423
N 1.901 -2.697 -3.204
H -0.970 2.338 -3.226
C -0.740 2.329 -2.157
H 0.850 2.850 0.093
H -1.403 -0.393 2.306
H -2.433 1.421 -1.197
O 1.326 1.153 2.298
H 1.339 0.749 -1.052
H -1.819 -2.250 3.489
C 0.669 -0.044 -0.708
C -1.601 -0.006 -2.554
H -0.056 -1.945 -1.385
H 0.343 2.214 -2.094
C -1.431 1.115 -1.521
H -2.127 3.957 -1.942

Frequencies (harmonic, cm-1): 16, 26, 37, 65, 73, 77, 104, 109, 148, 172, 178, 200, 228, 250, 258, 276, 314, 334, 342, 353, 361, 364, 377, 397, 408, 413, 460, 483, 503, 516, 542, 567, 584, 616, 625, 632, 687, 703, 730, 752, 755, 766, 785, 805, 832, 838, 846, 859, 863, 881, 901, 920, 923, 944, 953, 978, 984, 989, 1006, 1006, 1012, 1017, 1035, 1042, 1051, 1069, 1084, 1090, 1098, 1109, 1136, 1138, 1149, 1158, 1164, 1173, 1178, 1182, 1196, 1199, 1222, 1234, 1242, 1259, 1265, 1272, 1283, 1302, 1303, 1310, 1321, 1327, 1337, 1348, 1350, 1353, 1355, 1358, 1367, 1380, 1389, 1393, 1395, 1396, 1406, 1418, 1422, 1470, 1471, 1482, 1488, 1493, 1494, 1496, 1503, 1510, 1515, 1534, 1565, 1644, 1653, 1753, 2975, 2993, 2998, 3004, 3013, 3019, 3023, 3026, 3027, 3033, 3038, 3050, 3053, 3062, 3072, 3074, 3077, 3081, 3090, 3098, 3124, 3164, 3187, 3196, 3211, 3256, 3521, 3626
Zero-point energy: 1200 kJ/mol
Entropy at 298.15 K (vibrations below 60 cm^-1 counted as 60): 630.4 J/(mol K)
Rotational constants (GHz): 0.285, 0.135, 0.103